**Computed conformers (gas phase, atoms numbered as in the SMILES, hydrogens last, ±0.1 kcal/mol)**

C[Si](C)(C)[C@@H]1[C@@H](Cc2ccccc2)[C@@H]1B(O)O/C=N\O

conformer: shape | relative energy (kcal/mol)
1: C1-Si2-C5-C6 -122°; C5-C6-C7-C8 -81°; C6-C7-C8-C9 89°; C6-C14-B15-O16 160°; C14-B15-O16-H40 2° | 0.00
2: C1-Si2-C5-C6 -116°; C5-C6-C7-C8 -81°; C6-C7-C8-C9 -86°; C6-C14-B15-O16 -30°; C14-B15-O16-H40 180° | 0.89
3: C1-Si2-C5-C6 -120°; C5-C6-C7-C8 36°; C6-C7-C8-C9 90°; C6-C14-B15-O16 -5°; C14-B15-O16-H40 -178° | 1.60
4: C1-Si2-C5-C6 156°; C5-C6-C7-C8 -76°; C6-C7-C8-C9 100°; C6-C14-B15-O16 0°; C14-B15-O16-H40 -2° | 2.53

C[Si](C)(C)[C@@H]1[C@@H](Cc2ccccc2)[C@H]1B(O)O/C=N/O

1: C1-Si2-C5-C6 32°; C5-C6-C7-C8 -79°; C6-C7-C8-C9 95°; C6-C14-B15-O16 44°; C14-B15-O16-H40 -180°; hydrogen bond O16-H···N19 1.89 Å | 0.00
2: C1-Si2-C5-C6 31°; C5-C6-C7-C8 146°; C6-C7-C8-C9 66°; C6-C14-B15-O16 68°; C14-B15-O16-H40 -179° | 2.96
3: C1-Si2-C5-C6 38°; C5-C6-C7-C8 155°; C6-C7-C8-C9 80°; C6-C14-B15-O16 61°; C14-B15-O16-H40 5° | 4.59
4: C1-Si2-C5-C6 -76°; C5-C6-C7-C8 -79°; C6-C7-C8-C9 94°; C6-C14-B15-O16 87°; C14-B15-O16-H40 5° | 6.00

C[Si](C)(C)[C@@H]1[C@@H](Cc2ccccc2)[C@H]1B(O)O/C=N\O

1: C1-Si2-C5-C6 28°; C5-C6-C7-C8 147°; C6-C7-C8-C9 68°; C6-C14-B15-O16 56°; C14-B15-O16-H40 166°; hydrogen bond O16-H···O20 1.85 Å | 0.00
2: C1-Si2-C5-C6 149°; C5-C6-C7-C8 156°; C6-C7-C8-C9 -96°; C6-C14-B15-O16 -139°; C14-B15-O16-H40 165°; hydrogen bond O16-H···O20 1.95 Å | 0.47
3: C1-Si2-C5-C6 43°; C5-C6-C7-C8 -80°; C6-C7-C8-C9 92°; C6-C14-B15-O16 66°; C14-B15-O16-H40 5° | 1.85
4: C1-Si2-C5-C6 -87°; C5-C6-C7-C8 -80°; C6-C7-C8-C9 93°; C6-C14-B15-O16 63°; C14-B15-O16-H40 5° | 1.86
5: C1-Si2-C5-C6 40°; C5-C6-C7-C8 147°; C6-C7-C8-C9 -109°; C6-C14-B15-O16 75°; C14-B15-O16-H40 6° | 1.94

C=C[C@@H](CCl)O/C=C/N

1: C1-C2-C3-C4 122°; C2-C3-C4-Cl5 -65°; C2-C3-O6-C7 70°; C3-O6-C7-C8 130°; C7-C8-N9-H18 -141° | 0.00
2: C1-C2-C3-C4 105°; C2-C3-C4-Cl5 -67°; C2-C3-O6-C7 74°; C3-O6-C7-C8 1°; C7-C8-N9-H18 8° | 0.08
3: C1-C2-C3-C4 102°; C2-C3-C4-Cl5 -174°; C2-C3-O6-C7 76°; C3-O6-C7-C8 -2°; C7-C8-N9-H18 7° | 0.20
4: C1-C2-C3-C4 112°; C2-C3-C4-Cl5 -72°; C2-C3-O6-C7 164°; C3-O6-C7-C8 134°; C7-C8-N9-H18 -141° | 0.37
5: C1-C2-C3-C4 112°; C2-C3-C4-Cl5 -77°; C2-C3-O6-C7 159°; C3-O6-C7-C8 3°; C7-C8-N9-H18 133° | 0.63

19
C=C[C@@H](CCl)O/C=C/N conformer 1, 0.00 kcal/mol
C 0.194 2.501 -0.788
C 0.835 1.606 -0.041
C 0.967 0.162 -0.410
C 2.413 -0.287 -0.515
Cl 3.243 0.548 -1.848
O 0.427 -0.681 0.609
C -0.948 -0.626 0.699
C -1.662 -1.752 0.706
N -3.062 -1.818 0.771
H -0.267 2.216 -1.724
H 0.124 3.538 -0.493
H 1.297 1.896 0.897
H 0.456 -0.030 -1.358
H 2.455 -1.353 -0.715
H 2.951 -0.066 0.403
H -1.387 0.362 0.785
H -1.155 -2.701 0.605
H -3.391 -2.567 1.360
H -3.489 -0.950 1.055

19
C=C[C@@H](CCl)O/C=C/N conformer 2, 0.08 kcal/mol
C 1.063 -1.847 -0.936
C 0.010 -1.044 -1.049
C 0.076 0.446 -0.902
C -0.025 1.162 -2.241
Cl 1.409 0.846 -3.244
O -1.038 0.949 -0.180
C -1.053 0.741 1.175
C -0.129 0.127 1.918
N -0.157 0.110 3.330
H 2.042 -1.455 -0.690
H 0.980 -2.912 -1.098
H -0.968 -1.439 -1.301
H 1.008 0.742 -0.410
H -0.083 2.233 -2.078
H -0.898 0.826 -2.794
H -1.932 1.193 1.615
H 0.734 -0.348 1.480
H -1.014 0.492 3.704
H -0.026 -0.820 3.699

19
C=C[C@@H](CCl)O/C=C/N conformer 3, 0.20 kcal/mol
C 0.841 2.196 0.370
C 0.310 1.390 -0.547
C -0.844 0.465 -0.273
C -2.115 1.073 -0.834
Cl -3.550 0.118 -0.390
O -0.680 -0.779 -0.923
C 0.206 -1.662 -0.367
C 0.976 -1.481 0.710
N 1.730 -2.518 1.304
H 0.487 2.190 1.393
H 1.640 2.879 0.126
H 0.674 1.391 -1.568
H -0.963 0.312 0.805
H -2.068 1.107 -1.919
H -2.254 2.073 -0.437
H 0.189 -2.601 -0.903
H 1.016 -0.540 1.236
H 1.714 -3.366 0.757
H 2.690 -2.247 1.459

19
C=C[C@@H](CCl)O/C=C/N conformer 4, 0.37 kcal/mol
C 1.441 -2.485 1.707
C 0.645 -2.056 0.733
C 0.598 -0.640 0.264
C 1.150 -0.476 -1.146
Cl 2.920 -0.674 -1.162
O -0.774 -0.245 0.253
C -0.950 1.119 0.186
C -1.831 1.656 -0.658
N -2.074 3.030 -0.804
H 2.100 -1.806 2.233
H 1.461 -3.524 1.999
H -0.012 -2.741 0.209
H 1.165 0.001 0.947
H 0.726 -1.222 -1.814
H 0.931 0.519 -1.522
H -0.361 1.707 0.884
H -2.380 1.010 -1.330
H -3.051 3.242 -0.933
H -1.705 3.582 -0.046